Vibrations of N#CC/N=C/C=C/c1ccc(Cl)cc1, C11H9ClN2 (computed, gas phase, harmonic):

Vibrational wavenumbers, cm⁻¹: 21, 36, 46, 69, 123, 152, 195, 235, 252, 301, 324, 354, 387, 415, 424, 446, 517, 552, 618, 645, 702, 719, 827, 837, 855, 877, 929, 964, 980, 983, 998, 1022, 1033, 1062, 1121, 1125, 1187, 1199, 1236, 1255, 1278, 1314, 1326, 1342, 1362, 1405, 1440, 1481, 1531, 1612, 1641, 1671, 1695, 2303, 3006, 3015, 3088, 3140, 3182, 3191, 3200, 3215, 3216
Zero-point energy: 108.2 kcal/mol
Entropy at 298.15 K (vibrations below 60 cm^-1 counted as 60): 483.8 J/(mol K)
Rotational constants (GHz): 2.966, 0.152, 0.148